Enthalpies of isomers (computed, gas phase, 298.15 K)

C6H9BN4O4 (±0.03 eV)

| isomer | enthalpy above the lowest of these (eV) |
| --- | --- |
| CC(=O)NNc1ncnc(O)c1B(O)O | 0.000 |
| NC(=O)c1nc(C/C=N\O)[nH]c1B(O)O | 0.429 |
| N[C@H]1C[N@@]1B(O)OC(=O)Nc1cnoc1 | 2.110 |
| COc1nc(C=O)nnc1B(O)OCN | 2.418 |

C16H24FN3O3 (±0.04 eV)

| isomer | enthalpy above the lowest of these (eV) |
| --- | --- |
| CN[C@H](F)[C@@](C)(C(=O)OC)[C@H]1Cc2ccc(OCCN)cc2N1 | 0.000 |
| C=C[C@H]1CCNC[C@]1(/C=N/[C@@]1(F)CCO[C@H](C=O)C1)NC(C)=O | 0.896 |

C14H18ClN3O2 (±0.04 eV)

| isomer | enthalpy above the lowest of these (eV) |
| --- | --- |
| CC(=O)Nc1ccccc1NC(=O)[C@]1(Cl)CCCNC1 | 0.000 |
| C=Cc1ncc([C@H](O)C#C[C@H]2NCC[C@H]2[C@@H](Cl)CO)[nH]1 | 3.688 |

C13H12F3NO (±0.03 eV)

| isomer | enthalpy above the lowest of these (eV) |
| --- | --- |
| CCc1cc(C)nc2cccc(OC(F)(F)F)c12 | 0.000 |
| NCc1cc(Cc2ccccc2)oc1C(F)(F)F | 0.992 |
| C#CCC(=O)N(C)Cc1ccc(C(F)(F)F)cc1 | 1.856 |

C15H23N6PS2 (±0.015 eV)

| isomer | enthalpy above the lowest of these (eV) |
| --- | --- |
| C=C[C@](CSc1cnncn1)([P@](C)CCC)C(C)(C)c1nnns1 | 0.000 |
| C=C[C@](CSc1cnncn1)([P@@](C)CCC)C(C)(C)c1nnns1 | 0.025 |

C4H11BO5 (±0.009 eV)

| isomer | enthalpy above the lowest of these (eV) |
| --- | --- |
| CO[C@H](O)[C@H](O)CB(O)O | 0.000 |
| CO[C@H](O)[C@@H](O)CB(O)O | 0.011 |

C5H8BNO4S (±0.02 eV)

| isomer | enthalpy above the lowest of these (eV) |
| --- | --- |
| CS[C@H]1C(=O)NC(=O)[C@@H]1B(O)O | 0.000 |
| CS(=O)(=O)c1ccc(B(O)O)[nH]1 | 1.389 |
| C=C[C@H](S/C=C\B(O)O)[N+](=O)[O-] | 5.060 |

C12H23NO4S (±0.012 eV)

| isomer | enthalpy above the lowest of these (eV) |
| --- | --- |
| CC(C)C1(C(C)C)[C@@H](C=O)COC[C@H]1S(N)(=O)=O | 0.000 |
| CC(C)C1(C(C)C)[C@H](C=O)COC[C@H]1S(N)(=O)=O | 0.002 |